Reaction energies, computed (isolated molecules, 298.15 K, machine-learned potential, ±2 kJ/mol)

| reaction | type | reaction enthalpy (kJ/mol) | ΔG (kJ/mol) | log10 K |
| --- | --- | --- | --- | --- |
| FC#Cc1nnno1 + hydrogen, [H][H] ⇌ FC=Cc1nnno1 | hydrogenation of the C#C bond to C=C | -268 | -230 | 40.3 |
| FC#Cc1nnno1 + methane, C ⇌ fluoroacetylene, C#CF + Cc1nnno1 | exchange of groups with methane | -10 | -14 | 2.4 |